## Computed electron affinities of radicals (gas phase, 298.15 K, machine-learned potential, ±0.02 eV)

radical: anion, electron affinity (eV)
[NH]Cc1nnns1: [NH-]Cc1nnns1, 1.938
COC1CCCCC2CCCCC21CC[O]: COC1CCCCC2CCCCC21CC[O-], 2.063
C=CC(=O)[CH]c1ccc(C(F)(F)F)cc1: C=CC(=O)[CH-]c1ccc(C(F)(F)F)cc1, 2.661
CC(=S)[CH]C#N: CC(=S)[CH-]C#N, 3.040
CC(=O)CP([O])(=O)O: CC(=O)CP(=O)([O-])O, 4.512